## Molecules in contact (calculated, gas phase, best geometry found, against the relaxed molecules far apart, ±0.1 kcal/mol)

pair: binding energy (kcal/mol); closest contact
[O-][N+]#CS with C#C (acetylene): 3.4; O···H 2.54 Å
CC=O (acetaldehyde) with CCl (chloromethane): 3.9; O···H 2.35 Å
CC#C/C=N/O with N#Cc1ccccc1 (benzonitrile): 8.4; H···N 1.97 Å

9
[O-][N+]#CS and C#C, binding energy 3.4 kcal/mol
O -1.3661 0.5319 2.3260
N -0.3497 0.8504 1.7469
C 0.6265 1.1535 1.1932
S 1.9565 1.4350 0.1998
H 1.5617 0.5660 -0.7471
C -0.9221 -1.0280 -0.6786
C -0.2771 -1.2272 -1.6761
H -1.4981 -0.8562 0.2015
H 0.2684 -1.4255 -2.5656

12
CC=O and CCl, binding energy 3.9 kcal/mol
C -0.4909 1.0742 1.6883
C 0.5876 0.1239 1.2764
O 0.4285 -1.0668 1.1389
H -0.6086 1.8344 0.9159
H -0.1938 1.5847 2.6050
H -1.4269 0.5452 1.8397
H 1.5800 0.5714 1.0982
C 0.0066 -1.0881 -2.1253
Cl 0.2154 0.6755 -1.9680
H -0.9943 -1.2747 -2.4954
H 0.7481 -1.4496 -2.8275
H 0.1482 -1.5302 -1.1461

24
CC#C/C=N/O and N#Cc1ccccc1, binding energy 8.4 kcal/mol
C 3.5384 -0.8274 -2.2572
C 2.8218 -1.4847 -1.1706
C 2.2211 -2.0216 -0.2702
C 1.5595 -2.7044 0.7890
N 0.5092 -2.1840 1.3101
O 0.0106 -2.9861 2.3157
H 3.9363 0.1316 -1.9304
H 2.8771 -0.6534 -3.1041
H 4.3689 -1.4441 -2.5946
H 1.9435 -3.6547 1.1466
H -0.7675 -2.4948 2.6196
N -2.1461 -1.0834 2.7104
C -2.0298 -0.2388 1.9275
C -1.8809 0.8043 0.9546
C -0.7809 0.7843 0.0943
C -0.6435 1.7966 -0.8459
C -1.5898 2.8134 -0.9270
C -2.6834 2.8254 -0.0663
C -2.8347 1.8212 0.8791
H -0.0616 -0.0182 0.1757
H 0.2039 1.7893 -1.5160
H -1.4764 3.5974 -1.6618
H -3.4174 3.6152 -0.1319
H -3.6784 1.8170 1.5535